# Enthalpies of isomers, computed (gas phase, 298.15 K, ±0.3 kcal/mol)

## C7H15N3O3

isomer,ΔH relative to the lowest isomer listed (kcal/mol)
COC(=O)CNC(=O)[C@H](N)N(C)C,13.2
COC(=O)CNC(=O)NCN(C)C,8.1
CC(=O)NCNC(=O)OCN(C)C,0.0
C[C@H](CN(C)C)C(=O)NC[N+](=O)[O-],73.4
CC(C)(C)CNC(=O)NC[N+](=O)[O-],55.2
CC(=O)OCNC(=O)NCN(C)C,4.0
CC(=O)NCOC(=O)NCN(C)C,1.0
CC(=O)O[C@H](N)C(=O)NCN(C)C,7.4

## C15H11N3O3S

isomer,ΔH relative to the lowest isomer listed (kcal/mol)
C#CC[C@H](Oc1ccoc1)c1nc2ncc(/C=N\O)cc2s1,1.5
C#CC[C@H](Oc1ccoc1)c1nc2ncc(/C=N/O)cc2s1,0.0

## C17H33O2PS2

isomer,ΔH relative to the lowest isomer listed (kcal/mol)
CP(C)[C@H]1CCC[C@H]2SCC[C@@H](C(C)(C)S(C)(=O)=O)C[C@@H]2C1,2.5
CP(C)[C@H]1CCC[C@H]2SCC[C@H](C(C)(C)S(C)(=O)=O)C[C@@H]2C1,2.2
CP(C)[C@H]1CCC[C@H]2SCC[C@@H](C(C)(C)S(C)(=O)=O)C[C@H]2C1,0.0
CP(C)[C@H]1CCC[C@@H]2SCC[C@H](C(C)(C)S(C)(=O)=O)C[C@H]2C1,2.9